# Calculated enthalpies of homolysis (gas phase, 298.15 K, ±0.5 kcal/mol)

## Cc1ccccc1[N+](=O)[O-]

bond	radicals formed	enthalpy of homolysis (kcal/mol)
C-C	methyl radical ([CH3]) + O=[N+]([O-])c1[c]cccc1	104.2
C-H	[CH2]c1ccccc1[N+](=O)[O-] + hydrogen atom ([H])	90.8
C-H	Cc1[c]cccc1[N+](=O)[O-] + hydrogen atom ([H])	113.1
C-H	Cc1c[c]ccc1[N+](=O)[O-] + hydrogen atom ([H])	113.2
C-H	Cc1cc[c]cc1[N+](=O)[O-] + hydrogen atom ([H])	113.8
C-H	Cc1ccc[c]c1[N+](=O)[O-] + hydrogen atom ([H])	115.1
C-N	Cc1[c]cccc1 + O=[N+][O-]	71.6

## Clc1ccccc1Br

bond	radicals formed	enthalpy of homolysis (kcal/mol)
C-Cl	chlorine atom ([Cl]) + Brc1[c]cccc1	96.0
C-Br	Clc1[c]cccc1 + bromine atom ([Br])	81.6
C-H	Clc1[c]cccc1Br + hydrogen atom ([H])	114.2
C-H	Clc1c[c]ccc1Br + hydrogen atom ([H])	113.5
C-H	Clc1cc[c]cc1Br + hydrogen atom ([H])	113.5
C-H	Clc1ccc[c]c1Br + hydrogen atom ([H])	113.8